# Acidities (calculated, gas phase, 298.15 K, ±2 kJ/mol)

## COC(=O)C1CC(C)CCC1=O

ion formed	atom	deprotonation enthalpy (kJ/mol)
COC(=O)[C-]1CC(C)CCC1=O	C	1457.1
COC(=O)C1CC(C)C[CH-]C1=O	C	1514.2

## COC(=O)C1CC(C2CC2)CCC1=O

ion formed	atom	deprotonation enthalpy (kJ/mol)
COC(=O)[C-]1CC(C2CC2)CCC1=O	C	1455.7
COC(=O)C1CC(C2CC2)C[CH-]C1=O	C	1512.0

## COC(=O)C1CC(N)CCC1=O

ion formed	atom	deprotonation enthalpy (kJ/mol)
COC(=O)[C-]1CC(N)CCC1=O	C	1452.3
COC(=O)C1CC(N)C[CH-]C1=O	C	1509.7
COC(=O)C1CC([NH-])CCC1=O	N	1592.5

## COC(=O)C1CC(OC(C)=O)CCC1=O

ion formed	atom	deprotonation enthalpy (kJ/mol)
COC(=O)[C-]1CC(OC(C)=O)CCC1=O	C	1442.2
COC(=O)C1CC(OC(C)=O)C[CH-]C1=O	C	1500.9
[CH2-]C(=O)OC1CCC(=O)C(C(=O)OC)C1	C	1513.4